Computed heats of reaction (isolated molecules, 298.15 K, ±0.04 eV):

| reaction | ΔH (eV) | Gibbs energy of reaction (eV) | log10 K |
| --- | --- | --- | --- |
| C#Cc1cc(OC)cc(C(F)(F)F)c1 + ClCl (chlorine) = C#Cc1cc(C(F)(F)F)cc(OC)c1Cl + Cl (hydrogen chloride) | -1.135 | -1.110 | 18.8 |
| C#Cc1cc(OC)cc(C(F)(F)F)c1 + C (methane) = C#Cc1cc(C)cc(OC)c1 + FC(F)F (fluoroform) | 0.200 | 0.090 | -1.5 |
| C#Cc1cc(OC)cc(C(F)(F)F)c1 + [H][H] (hydrogen) = C=Cc1cc(OC)cc(C(F)(F)F)c1 | -1.808 | -1.428 | 24.1 |
| C#Cc1cc(OC)cc(C(F)(F)F)c1 + O[N+](=O)[O-] (nitric acid) = C#Cc1cc(C(F)(F)F)cc(OC)c1[N+](=O)[O-] + O (water) | -0.929 | -0.886 | 15.0 |
| C#Cc1cc(OC)cc(C(F)(F)F)c1 + C (methane) = C#C (acetylene) + COc1cc(C)cc(C(F)(F)F)c1 | 0.302 | 0.272 | -4.6 |
| C#Cc1cc(OC)cc(C(F)(F)F)c1 + ClCl (chlorine) = C#Cc1cc(OC)c(Cl)c(C(F)(F)F)c1 + Cl (hydrogen chloride) | -1.046 | -1.014 | 17.1 |
| C#Cc1cc(OC)cc(C(F)(F)F)c1 + O[N+](=O)[O-] (nitric acid) = C#Cc1cc(OC)c([N+](=O)[O-])c(C(F)(F)F)c1 + O (water) | -0.819 | -0.765 | 12.9 |
| C#Cc1cc(OC)cc(C(F)(F)F)c1 + ClCl (chlorine) = C#Cc1cc(OCCl)cc(C(F)(F)F)c1 + Cl (hydrogen chloride) | -1.272 | -1.237 | 20.9 |